Tautomeric equilibria, computed (gas phase, 298.15 K, ±2 kJ/mol)

tautomer A: tautomer B | ΔH (A to B) (kJ/mol) | ΔG (A to B) (kJ/mol)
Cc1ccc(C2CC2)cc1O: CC1=CCC(=C2CC2)C=C1O | 160.2 | 157.2
Cc1ccc(C2CC2)cc1O: CC1C=CC(=C2CC2)C=C1O | 147.3 | 146.0
Cc1ccc(C2CC2)cc1O: CC1=C(O)CC(=C2CC2)C=C1 | 159.5 | 153.8
Cc1ccc(C2CC2)cc1O: CC1C=CC(C2CC2)=CC1=O | 78.3 | 77.1
C#CNC(=O)c1nc(C#C)c[nH]1: C#CNC(=O)c1ncc(C#C)[nH]1 | -1.7 | -1.3
C#CNC(=O)c1nc(C#C)c[nH]1: C#CNC(=O)C1N=CC(C#C)=N1 | 111.1 | 110.3
C#CNC(=O)c1nc(C#C)c[nH]1: C#CN=C(O)c1nc(C#C)c[nH]1 | 31.4 | 33.1
C#CNC(=O)c1nc(C#C)c[nH]1: C#CNC(O)=C1N=CC(C#C)=N1 | 84.2 | 85.5
C#CCOC(=O)C(O)O: C#CCOC(O)C(=O)O | -7.4 | -5.8
C#CCOC(=O)C(O)O: C#CCOC(O)=C(O)O | 115.3 | 115.6
COC(=O)C(O)Br: COC(O)=C(O)Br | 137.3 | 135.2
COC(=O)C(O)Br: COC(O)C(=O)Br | 50.0 | 48.7
N#CCNC(C(N)=O)C(=O)O: N#CCNC(C(N)=O)=C(O)O | 39.7 | 39.1
N#CCNC(C(N)=O)C(=O)O: N#CCNC(C(=N)O)C(=O)O | 55.5 | 55.9
N#CCNC(C(N)=O)C(=O)O: N#CCNC(C(=O)O)=C(N)O | 31.1 | 32.4
N#CCNC(C(N)=O)C(=O)O: N#CCNC(C(=N)O)=C(O)O | 88.9 | 89.9
CC1C(=O)OCC1CF: CC1=C(O)OCC1CF | 94.2 | 91.0
COOC(=O)CCO: COOC(O)=CCO | 102.7 | 101.8
CCOC(=O)C(C)N: CCOC(O)C(C)=N | 74.0 | 73.8
CCOC(=O)C(C)N: C=C(N)C(O)OCC | 94.5 | 95.5
CCOC(=O)C(C)N: CCOC(O)=C(C)N | 104.8 | 104.9